Conformers, calculated (isolated molecules, atoms numbered as in the SMILES, hydrogens last, machine-learned potential, ±0.4 kJ/mol)

**CC(=O)C[C@@](N)(C#N)CCO**

| conformer | shape | energy above the lowest (kJ/mol) |
| --- | --- | --- |
| 1 | C1-C2-C4-C5 164°; C2-C4-C5-N6 60°; C4-C5-N6-H17 -53°; C4-C5-C9-C10 -174°; C5-C9-C10-O11 -71°; hydrogen bond N6-H···O3 2.16 Å; hydrogen bond O11-H···N6 2.04 Å | 0.00 |
| 2 | C1-C2-C4-C5 105°; C2-C4-C5-N6 -173°; C4-C5-N6-H17 -174°; C4-C5-C9-C10 -173°; C5-C9-C10-O11 -64°; hydrogen bond N6-H···O11 2.12 Å | 4.36 |
| 3 | C1-C2-C4-C5 168°; C2-C4-C5-N6 -175°; C4-C5-N6-H17 -174°; C4-C5-C9-C10 -175°; C5-C9-C10-O11 -65°; hydrogen bond N6-H···O11 2.12 Å | 5.92 |
| 4 | C1-C2-C4-C5 104°; C2-C4-C5-N6 -172°; C4-C5-N6-H17 -60°; C4-C5-C9-C10 -177°; C5-C9-C10-O11 -70°; hydrogen bond O11-H···N6 2.08 Å | 7.96 |
| 5 | C1-C2-C4-C5 -165°; C2-C4-C5-N6 176°; C4-C5-N6-H17 56°; C4-C5-C9-C10 55°; C5-C9-C10-O11 -76° | 8.28 |

**CC(=O)C[C@@](N)(C#N)CF**

| conformer | shape | energy above the lowest (kJ/mol) |
| --- | --- | --- |
| 1 | C1-C2-C4-C5 -173°; C2-C4-C5-N6 -62°; C4-C5-N6-H16 68°; C4-C5-C9-F10 178°; hydrogen bond N6-H···O3 2.20 Å | 0.00 |
| 2 | C1-C2-C4-C5 -164°; C2-C4-C5-N6 -64°; C4-C5-N6-H16 177°; C4-C5-C9-F10 -60°; hydrogen bond N6-H···O3 2.14 Å | 0.26 |
| 3 | C1-C2-C4-C5 173°; C2-C4-C5-N6 61°; C4-C5-N6-H16 173°; C4-C5-C9-F10 -53°; hydrogen bond N6-H···O3 2.20 Å | 3.22 |
| 4 | C1-C2-C4-C5 -173°; C2-C4-C5-N6 -62°; C4-C5-N6-H16 64°; C4-C5-C9-F10 54°; hydrogen bond N6-H···O3 2.17 Å | 3.97 |
| 5 | C1-C2-C4-C5 -168°; C2-C4-C5-N6 -60°; C4-C5-N6-H16 -66°; C4-C5-C9-F10 62°; hydrogen bond N6-H···O3 2.19 Å | 5.29 |

**CC(=O)C[C@@](N)(C#N)CS**

| conformer | shape | energy above the lowest (kJ/mol) |
| --- | --- | --- |
| 1 | C1-C2-C4-C5 -174°; C2-C4-C5-N6 -63°; C4-C5-N6-H16 -173°; C4-C5-C9-S10 178°; C5-C9-S10-H20 68°; hydrogen bond N6-H···O3 2.21 Å | 0.00 |
| 2 | C1-C2-C4-C5 -170°; C2-C4-C5-N6 -64°; C4-C5-N6-H16 -179°; C4-C5-C9-S10 -61°; C5-C9-S10-H20 -66°; hydrogen bond N6-H···O3 2.16 Å | 2.22 |
| 3 | C1-C2-C4-C5 -178°; C2-C4-C5-N6 60°; C4-C5-N6-H16 177°; C4-C5-C9-S10 -179°; C5-C9-S10-H20 69°; hydrogen bond N6-H···O3 2.22 Å | 6.46 |
| 4 | C1-C2-C4-C5 172°; C2-C4-C5-N6 -177°; C4-C5-N6-H16 67°; C4-C5-C9-S10 177°; C5-C9-S10-H20 71° | 7.78 |
| 5 | C1-C2-C4-C5 103°; C2-C4-C5-N6 178°; C4-C5-N6-H16 -65°; C4-C5-C9-S10 61°; C5-C9-S10-H20 -83° | 10.63 |

**CC(=O)C[C@@](N)(C#N)Cc1ccc(C#N)cc1**

| conformer | shape | energy above the lowest (kJ/mol) |
| --- | --- | --- |
| 1 | C1-C2-C4-C5 167°; C2-C4-C5-N6 64°; C4-C5-N6-H23 -56°; C4-C5-C9-C10 -45°; C5-C9-C10-C11 -77°; hydrogen bond N6-H···O3 2.27 Å | 0.00 |
| 2 | C1-C2-C4-C5 180°; C2-C4-C5-N6 59°; C4-C5-N6-H23 -68°; C4-C5-C9-C10 177°; C5-C9-C10-C11 84°; hydrogen bond N6-H···O3 2.20 Å | 0.46 |
| 3 | C1-C2-C4-C5 -166°; C2-C4-C5-N6 -64°; C4-C5-N6-H23 59°; C4-C5-C9-C10 50°; C5-C9-C10-C11 -105°; hydrogen bond N6-H···O3 2.14 Å | 0.56 |
| 4 | C1-C2-C4-C5 -108°; C2-C4-C5-N6 53°; C4-C5-N6-H23 -175°; C4-C5-C9-C10 -62°; C5-C9-C10-C11 95° | 1.18 |
| 5 | C1-C2-C4-C5 174°; C2-C4-C5-N6 -177°; C4-C5-N6-H23 -180°; C4-C5-C9-C10 177°; C5-C9-C10-C11 -94° | 1.41 |

**CC(=O)C[C@@](N)(C#N)Cc1ccc(C)cc1**

| conformer | shape | energy above the lowest (kJ/mol) |
| --- | --- | --- |
| 1 | C1-C2-C4-C5 -169°; C2-C4-C5-N6 -62°; C4-C5-N6-H22 66°; C4-C5-C9-C10 -55°; C5-C9-C10-C11 -80°; hydrogen bond N6-H···O3 2.17 Å | 0.00 |
| 2 | C1-C2-C4-C5 166°; C2-C4-C5-N6 67°; C4-C5-N6-H22 175°; C4-C5-C9-C10 -46°; C5-C9-C10-C11 101°; hydrogen bond N6-H···O3 2.23 Å | 1.65 |
| 3 | C1-C2-C4-C5 164°; C2-C4-C5-N6 64°; C4-C5-N6-H22 -55°; C4-C5-C9-C10 -44°; C5-C9-C10-C11 102°; hydrogen bond N6-H···O3 2.25 Å | 3.68 |
| 4 | C1-C2-C4-C5 -168°; C2-C4-C5-N6 -63°; C4-C5-N6-H22 61°; C4-C5-C9-C10 48°; C5-C9-C10-C11 74°; hydrogen bond N6-H···O3 2.15 Å | 4.79 |
| 5 | C1-C2-C4-C5 -171°; C2-C4-C5-N6 177°; C4-C5-N6-H22 59°; C4-C5-C9-C10 42°; C5-C9-C10-C11 73° | 8.02 |

**CC(=O)C[C@@](N)(C#N)Cc1ccccc1**

| conformer | shape | energy above the lowest (kJ/mol) |
| --- | --- | --- |
| 1 | C1-C2-C4-C5 -169°; C2-C4-C5-N6 -63°; C4-C5-N6-H21 -176°; C4-C5-C9-C10 177°; C5-C9-C10-C11 -93°; hydrogen bond N6-H···O3 2.18 Å | 0.00 |
| 2 | C1-C2-C4-C5 -175°; C2-C4-C5-N6 -61°; C4-C5-N6-H21 -176°; C4-C5-C9-C10 -56°; C5-C9-C10-C11 -81°; hydrogen bond N6-H···O3 2.18 Å | 2.36 |
| 3 | C1-C2-C4-C5 168°; C2-C4-C5-N6 66°; C4-C5-N6-H21 174°; C4-C5-C9-C10 -46°; C5-C9-C10-C11 -77°; hydrogen bond N6-H···O3 2.23 Å | 3.74 |
| 4 | C1-C2-C4-C5 -168°; C2-C4-C5-N6 -63°; C4-C5-N6-H21 61°; C4-C5-C9-C10 48°; C5-C9-C10-C11 74°; hydrogen bond N6-H···O3 2.14 Å | 6.80 |
| 5 | C1-C2-C4-C5 174°; C2-C4-C5-N6 -177°; C4-C5-N6-H21 -176°; C4-C5-C9-C10 176°; C5-C9-C10-C11 84° | 8.24 |